Vibrations (calculated, isolated molecules, harmonic)

**C[Si](C)(C)[C@H]1CC[C@](S)(/N=N/c2conn2)[C@H]1C(=O)F, C11H17FN4O2SSi**

Harmonic vibrations (cm^-1): 22, 32, 35, 60, 70, 73, 86, 111, 116, 132, 151, 155, 161, 172, 175, 192, 202, 212, 221, 255, 257, 299, 303, 326, 358, 374, 429, 443, 466, 493, 542, 566, 622, 637, 682, 687, 702, 703, 705, 717, 750, 766, 779, 812, 826, 853, 861, 866, 868, 873, 879, 912, 934, 950, 951, 998, 1022, 1028, 1044, 1084, 1156, 1168, 1182, 1204, 1249, 1262, 1289, 1290, 1294, 1300, 1302, 1304, 1318, 1330, 1354, 1362, 1457, 1460, 1462, 1471, 1474, 1478, 1478, 1490, 1506, 1565, 1600, 1882, 2694, 3004, 3025, 3026, 3030, 3061, 3092, 3105, 3106, 3108, 3108, 3109, 3110, 3112, 3123, 3145, 3289
Zero-point energy: 174.3 kcal/mol
Entropy at 298.15 K (vibrations below 60 cm^-1 counted as 60): 660.7 J/(mol K)
Rotational constants (GHz): 0.413, 0.184, 0.150

**C[Si](C)(C)[C@H]1CC[C@](S)(/N=N/c2conn2)[C@@H]1C(=O)F, C11H17FN4O2SSi**

Harmonic vibrations (cm^-1): 12, 26, 30, 35, 66, 72, 88, 102, 127, 138, 151, 159, 161, 176, 186, 195, 201, 212, 223, 253, 259, 262, 303, 350, 371, 376, 452, 469, 483, 512, 525, 602, 619, 631, 634, 670, 677, 700, 704, 706, 738, 765, 776, 797, 816, 854, 862, 866, 877, 886, 902, 930, 955, 965, 988, 994, 1044, 1054, 1084, 1096, 1131, 1137, 1153, 1181, 1214, 1253, 1282, 1291, 1293, 1294, 1300, 1327, 1331, 1353, 1356, 1378, 1457, 1459, 1460, 1464, 1471, 1471, 1476, 1485, 1502, 1566, 1588, 1887, 2708, 3024, 3027, 3027, 3031, 3040, 3050, 3053, 3102, 3106, 3108, 3111, 3112, 3112, 3114, 3116, 3291
Zero-point energy: 174.2 kcal/mol
Entropy at 298.15 K (vibrations below 60 cm^-1 counted as 60): 658.6 J/(mol K)
Rotational constants (GHz): 0.628, 0.150, 0.137

**CC(C)(C)c1cscc1C#N, C9H11NS**

Harmonic vibrations (cm^-1): 69, 134, 134, 154, 224, 234, 273, 294, 322, 337, 345, 404, 422, 438, 497, 537, 549, 607, 695, 716, 762, 824, 843, 892, 901, 949, 959, 967, 1048, 1058, 1069, 1179, 1198, 1248, 1258, 1287, 1389, 1404, 1406, 1433, 1470, 1488, 1495, 1497, 1513, 1516, 1528, 1564, 2277, 3030, 3033, 3036, 3106, 3108, 3109, 3115, 3128, 3130, 3256, 3260
Zero-point energy: 111.7 kcal/mol
Entropy at 298.15 K (vibrations below 60 cm^-1 counted as 60): 427.5 J/(mol K)
Rotational constants (GHz): 1.252, 0.903, 0.593

**CCC(=O)[C@H]1CS1, C5H8OS**

Harmonic vibrations (cm^-1): 55, 83, 181, 205, 233, 299, 451, 539, 564, 651, 709, 777, 819, 930, 947, 1013, 1056, 1073, 1098, 1117, 1154, 1223, 1290, 1343, 1398, 1421, 1467, 1489, 1502, 1511, 1761, 3028, 3056, 3084, 3131, 3140, 3144, 3183, 3235
Zero-point energy: 76.3 kcal/mol
Entropy at 298.15 K (vibrations below 60 cm^-1 counted as 60): 369.0 J/(mol K)
Rotational constants (GHz): 4.042, 1.362, 1.229